# Computed reaction enthalpies from bond strengths (isolated molecules, 298.15 K, bond dissociation enthalpies in kJ/mol, ±2 kJ/mol)

C#CCC(C)(O)C#N + hydrogen chloride (Cl) → chloromethylacetylene (C#CCCl) + CC(O)C#N
Broken: C-C in C#CCC(C)(O)C#N 278, Cl-H in hydrogen chloride (Cl) 431
Formed: C-Cl in chloromethylacetylene (C#CCCl) 291, C-H in CC(O)C#N 357
ΔH = 709 - 648 = 61 kJ/mol

C#CCC(O)(C#N)C1CO1 + chlorine (ClCl) → hydrogen chloride (Cl) + C#CC(Cl)C(O)(C#N)C1CO1
Broken: H-C in C#CCC(O)(C#N)C1CO1 383, Cl-Cl in chlorine (ClCl) 242
Formed: H-Cl in hydrogen chloride (Cl) 431, C-Cl in C#CC(Cl)C(O)(C#N)C1CO1 293
ΔH = 625 - 724 = -99 kJ/mol

C#CCC(O)(C#N)CC1CCC1 + hydrogen fluoride (F) → fluoroacetylene (C#CF) + CC(O)(C#N)CC1CCC1
Broken: C-C in C#CCC(O)(C#N)CC1CCC1 531, F-H in hydrogen fluoride (F) 570
Formed: C-F in fluoroacetylene (C#CF) 542, C-H in CC(O)(C#N)CC1CCC1 432
ΔH = 1101 - 974 = 127 kJ/mol